Calculated bond dissociation enthalpies of CC(=O)OCC=CO (gas phase, 298.15 K, ±0.5 kcal/mol)

bond	radicals formed	bond dissociation enthalpy (kcal/mol)
C-C	[CH3] + O=[C]OCC=CO	95.9
C-O	C[C]=O + [O]CC=CO	101.0
C-O	CC([O])=O + [CH2]C=CO	77.2
C-C	[CH2]OC(C)=O + [CH]=CO	106.1
C-O	[CH]=CCOC(C)=O + [OH]	114.6
C-H	[CH2]C(=O)OCC=CO + [H]	98.7
C-H	CC(=O)O[CH]C=CO + [H]	86.3
C-H	CC(=O)OC[C]=CO + [H]	112.9
C-H	CC(=O)OCC=[C]O + [H]	108.8
O-H	CC(=O)OCC=C[O] + [H]	88.8